Distorted molecules, calculated positions (Å), relaxed positions (Å), forces (kcal/mol/Å, ±0.2) and work on the way back, half of force times distance (kcal/mol). Atoms in the order of the SMILES, hydrogens last

# COC(=O)CC(=C=O)c1ccccc1

24
positions, relaxed positions, forces, work
C -2.087 -0.448 -2.829 -2.113 -0.491 -2.839 -17.5 -33.2 -24.5 1.1
O -0.895 0.123 -2.359 -0.908 0.135 -2.383 -3.2 21.1 2.9 0.1
C 0.077 -0.731 -2.080 0.083 -0.715 -2.094 48.8 101.6 16.7 0.8
O 0.060 -1.871 -2.238 0.006 -1.909 -2.230 -18.1 -120.9 -18.0 2.7
C 1.367 -0.032 -1.581 1.316 0.013 -1.600 -65.1 70.9 -25.0 3.5
C 1.035 0.912 -0.435 1.045 0.935 -0.439 26.0 69.4 -37.9 1.0
C 1.171 2.290 -0.682 1.166 2.234 -0.645 -17.2 -169.0 36.4 5.4
O 1.274 3.396 -0.851 1.284 3.375 -0.826 8.1 88.8 -17.1 -1.1
C 0.630 0.421 0.851 0.620 0.433 0.877 -8.6 15.4 29.7 0.5
C 0.478 -0.935 1.110 0.481 -0.940 1.093 -1.6 -9.3 -7.4 0.1
C 0.058 -1.415 2.341 0.077 -1.422 2.336 -1.7 -12.1 13.0 0.0
C -0.203 -0.568 3.401 -0.196 -0.549 3.378 10.0 31.5 -37.0 0.8
C -0.071 0.813 3.153 -0.060 0.822 3.170 -1.0 16.5 26.7 0.3
C 0.355 1.305 1.917 0.342 1.308 1.936 -7.1 4.8 7.5 0.1
H -2.803 0.338 -3.036 -2.808 0.318 -3.028 4.7 4.2 2.5 0.0
H -2.508 -1.145 -2.098 -2.498 -1.159 -2.074 2.7 4.6 -0.5 0.0
H -1.921 -1.043 -3.767 -1.923 -1.059 -3.747 -0.1 14.1 18.4 0.1
H 1.737 0.591 -2.433 1.718 0.581 -2.440 -0.8 -17.1 13.3 0.0
H 2.020 -0.775 -1.310 2.049 -0.745 -1.330 39.7 -37.6 13.0 -0.1
H 0.661 -1.657 0.339 0.680 -1.644 0.297 2.0 -4.4 -7.0 0.1
H -0.067 -2.483 2.499 -0.023 -2.489 2.480 2.9 2.9 -5.2 0.1
H -0.486 -0.919 4.347 -0.511 -0.926 4.340 -8.8 -9.8 23.5 0.1
H -0.289 1.513 4.012 -0.270 1.516 3.972 7.2 -16.3 -28.8 0.6
H 0.447 2.395 1.757 0.441 2.378 1.794 -1.4 -15.9 4.7 0.2

Sum of the work: 16.4 kcal/mol. Energy above the relaxed shape: 16.7 kcal/mol

# C=C[C@@H](S/C=C\CO)C(C)(C)C

30
positions, relaxed positions, forces, work
C -1.479 -1.124 -2.207 -1.487 -1.132 -2.333 -200.1 27.7 -216.7 14.3
C -0.519 -1.306 -1.498 -0.539 -1.323 -1.416 177.3 -89.1 197.3 7.1
C 0.102 -0.203 -0.657 0.108 -0.214 -0.653 -8.1 -13.6 2.3 0.1
S -0.296 -0.390 1.177 -0.337 -0.380 1.122 -25.7 6.6 -28.5 1.3
C -2.060 -0.032 1.056 -2.049 -0.032 1.022 93.9 -18.9 -7.8 0.6
C -2.756 0.516 1.969 -2.769 0.500 2.017 -56.3 35.7 117.0 2.9
C -2.285 0.997 3.403 -2.227 0.962 3.329 52.6 -11.8 -112.0 5.9
O -2.758 2.240 3.651 -2.709 2.258 3.664 -18.5 75.7 2.7 0.2
C 1.605 -0.120 -0.771 1.647 -0.147 -0.807 47.0 -49.1 23.4 1.2
C 1.975 -0.110 -2.202 1.966 -0.036 -2.298 3.0 85.9 -84.5 7.2
C 2.159 1.063 -0.044 2.181 1.099 -0.102 12.6 61.4 -48.2 2.6
C 2.401 -1.387 -0.165 2.332 -1.388 -0.236 -71.2 -23.7 -45.0 4.1
H -1.791 -0.093 -2.582 -1.827 -0.137 -2.590 6.4 -28.8 21.0 0.4
H -1.951 -1.954 -2.899 -1.943 -1.963 -2.853 18.7 35.0 42.1 0.9
H -0.237 -2.410 -1.129 -0.225 -2.330 -1.166 -8.2 56.4 -25.9 2.7
H -0.330 0.720 -1.075 -0.302 0.741 -0.990 3.8 1.8 14.1 0.7
H -2.482 -0.289 0.170 -2.526 -0.340 0.099 -24.2 -21.1 -59.1 3.2
H -3.834 0.595 1.865 -3.836 0.618 1.873 1.1 3.8 -7.4 0.0
H -1.179 0.988 3.294 -1.135 0.940 3.316 -6.9 -1.9 12.7 0.0
H -2.569 0.334 4.146 -2.565 0.312 4.136 -17.4 -25.7 33.8 0.1
H -2.477 2.935 2.992 -2.436 2.856 2.966 -6.6 -40.0 23.9 1.1
H 3.055 0.055 -2.485 3.042 0.085 -2.436 -19.9 -5.3 21.8 0.6
H 1.451 0.838 -2.769 1.468 0.829 -2.741 23.8 -43.6 31.7 0.8
H 1.654 -0.913 -2.837 1.648 -0.923 -2.843 -7.8 -19.0 5.9 0.1
H 1.732 2.023 -0.537 1.697 1.998 -0.486 7.2 -29.4 26.2 0.9
H 3.240 1.173 -0.278 3.253 1.190 -0.280 -11.7 -7.5 9.0 -0.1
H 2.006 1.053 1.014 2.016 1.058 0.974 -4.0 1.9 11.0 -0.2
H 3.452 -1.305 -0.341 3.410 -1.301 -0.371 13.6 7.7 6.5 -0.4
H 2.079 -1.545 0.857 2.136 -1.502 0.830 11.8 -2.0 6.5 0.2
H 2.051 -2.311 -0.780 2.007 -2.296 -0.742 14.1 31.0 26.3 0.4

Sum of the work: 59.0 kcal/mol. Energy above the relaxed shape: 59.6 kcal/mol